Calculated tautomers (gas phase, 298.15 K, ±0.4 kcal/mol):

tautomer A: tautomer B | ΔH (A to B) (kcal/mol) | ΔG (A to B) (kcal/mol)
C[Si](C)(C)CC#CO: C[Si](C)(C)CC=C=O | -27.7 | -26.9